Calculated bonds broken and formed (gas phase, 298.15 K, bond dissociation enthalpies in kcal/mol, machine-learned potential, ±0.6 kcal/mol)

COC1C=C1c1ccc(C)cc1 + CCl -> C + COC1C=C1c1ccc(C)cc1Cl; broken H-C in COC1C=C1c1ccc(C)cc1 113.4, C-Cl in CCl 83.6; formed H-C in C 104.7, C-Cl in COC1C=C1c1ccc(C)cc1Cl 97.8; ΔH 197.0 - 202.5 = -5.5 kcal/mol

COC(=O)c1cocc1C=O + OO -> COC(=O)c1cocc1C(=O)O + O; broken C-H in COC(=O)c1cocc1C=O 92.3, O-O in OO 50.1; formed C-O in COC(=O)c1cocc1C(=O)O 112.5, H-O in O 118.6; ΔH 142.4 - 231.1 = -88.7 kcal/mol

CC(=O)c1nccc(Cl)n1 + OO -> CC(=O)O + Oc1nccc(Cl)n1; broken C-C in CC(=O)c1nccc(Cl)n1 91.2, O-O in OO 50.1; formed C-O in CC(=O)O 109.3, C-O in Oc1nccc(Cl)n1 118.6; ΔH 141.3 - 227.9 = -86.6 kcal/mol

NCc1ccc2cc(CO)oc2c1 + O -> NCc1ccc2cc(C(O)O)oc2c1 + [H][H]; broken C-H in NCc1ccc2cc(CO)oc2c1 79.9, O-H in O 118.6; formed C-O in NCc1ccc2cc(C(O)O)oc2c1 82.1, H-H in [H][H] 104.1; ΔH 198.5 - 186.2 = 12.3 kcal/mol